Computed proton affinities of ON=C(CCF)c1ccco1 (gas phase, 298.15 K, ±2 kJ/mol)

ion formed	atom	proton affinity (kJ/mol)
O[NH+]=C(CCF)c1ccco1	N	902.5
[OH2+]N=C(CCF)c1ccco1	O	793.2